**Computed vibrations (isolated molecules, harmonic)**

C[Si](C)(C)CNc1ccccc1, C10H17NSi

Frequencies (harmonic, cm-1): 31, 38, 71, 103, 140, 154, 158, 168, 178, 193, 217, 234, 249, 289, 409, 416, 486, 527, 577, 626, 631, 677, 688, 702, 703, 716, 730, 763, 777, 822, 834, 848, 871, 883, 888, 894, 974, 991, 1011, 1047, 1095, 1125, 1170, 1197, 1222, 1256, 1290, 1290, 1297, 1310, 1342, 1360, 1457, 1458, 1460, 1461, 1470, 1474, 1478, 1493, 1532, 1542, 1638, 1655, 2948, 3024, 3028, 3028, 3029, 3102, 3110, 3110, 3111, 3113, 3115, 3163, 3180, 3189, 3206, 3212, 3591
Zero-point energy: 646.3 kJ/mol
Entropy at 298.15 K (vibrations below 60 cm^-1 counted as 60): 504.0 J/(mol K)
Rotational constants (GHz): 1.976, 0.338, 0.319

C[Si](C)(C)CNc1ccccc1N, C10H18N2Si

Frequencies (harmonic, cm-1): 26, 40, 66, 105, 137, 152, 157, 167, 172, 192, 194, 218, 246, 279, 289, 335, 346, 451, 485, 531, 566, 594, 613, 657, 676, 689, 702, 716, 727, 731, 753, 768, 790, 825, 836, 860, 866, 878, 888, 896, 929, 973, 1059, 1083, 1121, 1163, 1174, 1217, 1250, 1273, 1289, 1290, 1297, 1308, 1338, 1379, 1458, 1460, 1461, 1464, 1471, 1477, 1480, 1494, 1515, 1549, 1637, 1646, 1670, 2949, 3024, 3028, 3028, 3037, 3103, 3109, 3110, 3112, 3113, 3115, 3166, 3188, 3203, 3212, 3510, 3530, 3621
Zero-point energy: 692.1 kJ/mol
Entropy at 298.15 K (vibrations below 60 cm^-1 counted as 60): 524.2 J/(mol K)
Rotational constants (GHz): 1.453, 0.328, 0.293

C[Si](C)(C)COC(=O)[C@@H]1C[C@H](N)S[C@H]1NC(=O)c1cnc(F)o1, C13H20FN3O4SSi

Frequencies (harmonic, cm-1): 5, 15, 20, 26, 40, 52, 54, 75, 84, 102, 123, 144, 154, 156, 163, 167, 180, 188, 196, 208, 217, 234, 258, 272, 298, 319, 340, 354, 362, 395, 405, 456, 471, 480, 536, 571, 603, 609, 614, 666, 676, 683, 696, 710, 716, 716, 718, 732, 752, 768, 775, 813, 821, 844, 855, 871, 885, 887, 889, 898, 937, 968, 984, 998, 1015, 1034, 1084, 1094, 1121, 1164, 1168, 1182, 1202, 1228, 1240, 1253, 1262, 1278, 1289, 1291, 1296, 1303, 1305, 1321, 1348, 1373, 1404, 1410, 1435, 1457, 1461, 1462, 1468, 1472, 1478, 1480, 1482, 1518, 1642, 1660, 1677, 1728, 1782, 3026, 3027, 3028, 3039, 3067, 3076, 3090, 3102, 3109, 3110, 3111, 3112, 3112, 3113, 3114, 3133, 3294, 3507, 3607, 3626
Zero-point energy: 876.1 kJ/mol
Entropy at 298.15 K (vibrations below 60 cm^-1 counted as 60): 723.9 J/(mol K)
Rotational constants (GHz): 0.281, 0.121, 0.092